# Tautomers, computed (gas phase, 298.15 K, ±0.9 to 1.9 kJ/mol)

tautomer A	tautomer B	ΔH (A to B) (kJ/mol)	ΔG (A to B) (kJ/mol)
CC(C)(C)C=CO	CC(C)(C)CC=O	-35.8	-35.6
C=C(C)O	CC(C)=O (acetone)	-47.4	-50.6
CC(C)CC(=O)C=C(O)O	CC(C)CC(=O)CC(=O)O	-20.4	-22.9
CC(C)C=C(O)C=C(O)O	CC(C)CC(=O)CC(=O)O	-116.3	-115.9
CC(C)CC(O)=CC(=O)O	CC(C)CC(=O)CC(=O)O	12.0	9.4
CC(C)C=C(O)CC(=O)O	CC(C)CC(=O)CC(=O)O	-36.6	-36.1
CC(C)C=C(O)CCO	CC(C)CC(=O)CCO	-49.8	-50.0
CC(C)CC(O)=CCO	CC(C)CC(=O)CCO	-42.2	-42.7
CC(C)CC(O)=CF	CC(C)CC(=O)CF	-37.2	-39.1
CC(C)C=C(O)CF	CC(C)CC(=O)CF	-40.3	-41.0
CC(=N)O	CC(N)=O (acetamide)	-44.9	-50.6
C=C(N)O	CC(N)=O (acetamide)	-98.5	-104.1